**Effects of one substituent, computed (isolated molecules, 298.15 K, ±0.5 kcal/mol)**

**Bond dissociation enthalpy**

| substituent | molecule | product | bond dissociation enthalpy (kcal/mol) |
| --- | --- | --- | --- |
| ethyl | CCCC(=O)NCCl | [CH2]CC + O=[C]NCCl | 89.5 |
| benzyl | O=C(CCc1ccccc1)NCCl | O=[C]NCCl + [CH2]Cc1ccccc1 | 90.6 |
| vinyl | C=CCC(=O)NCCl | [CH2]C=C + O=[C]NCCl | 74.9 |
| acetamido | CC(=O)NCC(=O)NCCl | [CH2]NC(C)=O + O=[C]NCCl | 85.4 |
| hydroxy | O=C(CO)NCCl | O=[C]NCCl + [CH2]O | 86.8 |
| amino | NCC(=O)NCCl | [CH2]N + O=[C]NCCl | 84.2 |
| fluoro | O=C(CF)NCCl | O=[C]NCCl + [CH2]F | 89.9 |
| methoxy | COCC(=O)NCCl | [CH2]OC + O=[C]NCCl | 86.7 |
| nitro | O=C(C[N+](=O)[O-])NCCl | O=[C]NCCl + [CH2][N+](=O)[O-] | 86.0 |
| phosphono | O=C(CP(=O)(O)O)NCCl | O=[C]NCCl + [CH2]P(=O)(O)O | 91.6 |
| trifluoromethyl | O=C(CC(F)(F)F)NCCl | O=[C]NCCl + [CH2]C(F)(F)F | 88.9 |
| acetyl | CC(=O)CC(=O)NCCl | [CH2]C(C)=O + O=[C]NCCl | 84.2 |
| cyclopropyl | O=C(CC1CC1)NCCl | O=[C]NCCl + [CH2]C1CC1 | 87.0 |
| H | CC(=O)NCCl | [CH3] + O=[C]NCCl | 88.5 |
| ethynyl | C#CCC(=O)NCCl | C#C[CH2] + O=[C]NCCl | 78.3 |
| aminomethyl | NCCC(=O)NCCl | [CH2]CN + O=[C]NCCl | 92.5 |
| methoxycarbonyl | COC(=O)CC(=O)NCCl | [CH2]C(=O)OC + O=[C]NCCl | 85.9 |
| mercapto | O=C(CS)NCCl | O=[C]NCCl + [CH2]S | 82.9 |
| carboxy | O=C(O)CC(=O)NCCl | [CH2]C(=O)O + O=[C]NCCl | 85.3 |
| phenyl | O=C(Cc1ccccc1)NCCl | O=[C]NCCl + [CH2]c1ccccc1 | 77.9 |

| substituent | molecule | product | bond dissociation enthalpy (kcal/mol) |
| --- | --- | --- | --- |
| cyanomethyl | N#CCCOC(=O)OCCCO | [CH2]CC#N + [O]C(=O)OCCCO | 90.5 |
| trifluoromethoxy | O=C(OCCCO)OCOC(F)(F)F | [O]C(=O)OCCCO + [CH2]OC(F)(F)F | 89.5 |
| H | COC(=O)OCCCO | [CH3] + [O]C(=O)OCCCO | 89.1 |
| fluoro | O=C(OCF)OCCCO | [O]C(=O)OCCCO + [CH2]F | 95.2 |
| dihydroxyboryl | O=C(OCCCO)OCB(O)O | [O]C(=O)OCCCO + [CH2]B(O)O | 83.0 |
| silyl | O=C(OC[SiH3])OCCCO | [O]C(=O)OCCCO + [CH2][SiH3] | 83.4 |
| 4-chlorophenyl | O=C(OCCCO)OCc1ccc(Cl)cc1 | [O]C(=O)OCCCO + [CH2]c1ccc(Cl)cc1 | 78.3 |

**Deprotonation enthalpy**

| substituent | molecule | product | deprotonation enthalpy (kcal/mol) |
| --- | --- | --- | --- |
| nitro | NCCCCC[N+](=O)[O-] | NCCCC[CH-][N+](=O)[O-] | 350.8 |
| carboxy | NCCCCCC(=O)O | NCCCC[CH-]C(=O)O | 365.4 |
| cyano | N#CCCCCCN | N#C[CH-]CCCCN | 373.1 |
| methoxycarbonyl | COC(=O)CCCCCN | COC(=O)[CH-]CCCCN | 369.6 |
| carbamoyl | NCCCCCC(N)=O | NCCCC[CH-]C(N)=O | 374.0 |
| acetyl | CC(=O)CCCCCN | CC(=O)[CH-]CCCCN | 360.9 |
| formyl | NCCCCCC=O | NCCCC[CH-]C=O | 360.6 |
| methylsulfonyl | CS(=O)(=O)CCCCCN | CS(=O)(=O)[CH-]CCCCN | 365.5 |